Calculated enthalpies of homolysis (gas phase, 298.15 K, machine-learned potential, ±0.4 kcal/mol)

**NCCSCC=O**

| bond | radicals formed | enthalpy of homolysis (kcal/mol) |
| --- | --- | --- |
| C-S | NCC[S] + [CH2]C=O | 66.0 |
| C-S | [CH2]CN + O=CC[S] | 75.3 |
| C-C | [CH2]SCCN + formyl radical ([CH]=O) | 75.6 |
| C-C | [CH2]N + [CH2]SCC=O | 75.8 |
| C-H | NCCS[CH]C=O + hydrogen atom ([H]) | 82.0 |
| C-N | amino radical ([NH2]) + [CH2]CSCC=O | 84.2 |
| C-H | N[CH]CSCC=O + hydrogen atom ([H]) | 88.9 |
| C-H | NCCSC[C]=O + hydrogen atom ([H]) | 88.9 |
| C-H | NC[CH]SCC=O + hydrogen atom ([H]) | 94.2 |
| N-H | [NH]CCSCC=O + hydrogen atom ([H]) | 99.3 |

**NCCSCCl**

| bond | radicals formed | enthalpy of homolysis (kcal/mol) |
| --- | --- | --- |
| C-S | NCC[S] + [CH2]Cl | 71.3 |
| C-Cl | [CH2]SCCN + chlorine atom ([Cl]) | 76.2 |
| C-S | [CH2]CN + [S]CCl | 76.4 |
| C-C | [CH2]N + [CH2]SCCl | 77.1 |
| C-N | amino radical ([NH2]) + [CH2]CSCCl | 85.1 |
| C-H | N[CH]CSCCl + hydrogen atom ([H]) | 89.6 |
| C-H | NCCS[CH]Cl + hydrogen atom ([H]) | 92.0 |
| C-H | NC[CH]SCCl + hydrogen atom ([H]) | 94.1 |
| N-H | [NH]CCSCCl + hydrogen atom ([H]) | 100.7 |